Distorted molecules: computed positions (Å) and forces (eV/Å, ±0.009); atoms in the order of the SMILES, hydrogens last

C#CC/N=C/C=C\C(=O)O:

Energy above the relaxed shape: 0.614 eV

atom x y z Fx Fy Fz
C1 2.958 3.080 -0.608 1.000 2.632 0.259
C2 2.712 1.913 -0.606 -0.456 0.644 -0.136
C3 2.282 0.570 -0.633 -0.123 -2.113 -0.417
N4 0.950 0.332 -1.158 -2.138 0.115 2.352
C5 0.088 -0.147 -0.249 2.445 0.159 -2.931
C6 -1.243 -0.337 -0.819 -0.834 -0.879 1.783
C7 -2.253 -0.936 -0.131 0.094 0.808 -0.735
C8 -2.150 -1.472 1.244 0.022 0.258 -1.398
O9 -1.208 -1.540 1.957 2.654 0.392 1.035
O10 -3.277 -1.965 1.648 -2.869 -0.941 0.943
H11 3.288 4.129 -0.538 -0.510 -1.376 -0.172
H12 2.925 0.022 -1.305 0.512 -0.288 -0.130
H13 2.362 0.125 0.342 0.322 -0.203 0.675
H14 0.446 -0.572 0.726 -0.797 0.782 -0.758
H15 -1.458 0.023 -1.815 0.374 0.127 0.059
H16 -3.243 -0.942 -0.589 0.291 -0.291 0.240
H17 -3.149 -2.270 2.569 0.012 0.172 -0.673

CC(C)(C)c1ccc(CC(=O)O)o1:

Energy above the relaxed shape: 1.105 eV

atom x y z Fx Fy Fz
C1 -1.456 0.940 -2.019 -0.181 0.236 1.500
C2 -0.585 1.517 -0.822 0.807 -4.157 -0.782
C3 0.801 1.718 -1.368 1.050 3.924 1.924
C4 -1.143 2.717 -0.275 -1.885 3.431 -0.068
C5 -0.531 0.451 0.300 0.445 1.138 -2.473
C6 -0.904 0.530 1.597 0.450 -0.489 -0.619
C7 -0.561 -0.779 2.063 -1.025 -1.081 3.750
C8 -0.071 -1.520 1.057 0.441 -0.085 0.380
C9 0.505 -2.862 0.963 -0.639 -0.135 0.442
C10 1.976 -2.862 0.885 1.690 -1.873 -1.859
O11 2.774 -1.991 0.922 0.225 2.253 0.884
O12 2.472 -4.095 0.537 -2.208 -0.703 0.475
O13 0.017 -0.796 -0.059 -1.143 2.303 -0.088
H14 -1.468 1.695 -2.799 -0.066 -0.056 -0.207
H15 -1.071 -0.026 -2.409 -0.239 0.699 0.381
H16 -2.478 0.829 -1.597 0.451 -0.199 -0.618
H17 0.830 2.461 -2.177 -0.326 -0.369 -0.066
H18 1.498 2.217 -0.583 -1.116 -0.971 -0.945
H19 1.255 0.854 -1.660 1.111 -2.375 -0.887
H20 -1.295 3.442 -1.135 0.679 -0.311 1.081
H21 -0.564 3.175 0.574 -0.516 -0.397 -1.014
H22 -2.193 2.579 0.018 0.308 -0.178 0.436
H23 -1.317 1.421 2.089 0.275 -0.881 -0.204
H24 -0.735 -1.170 3.126 0.370 0.615 -1.822
H25 0.258 -3.386 1.870 -0.268 -0.519 0.290
H26 0.103 -3.413 0.109 0.126 -0.029 0.172
H27 3.408 -4.000 0.550 1.184 0.208 -0.066

Cc1ccc([C@H]2C(=O)NC(=O)[C@@H]2[S@@](C)=O)cc1:

Energy above the relaxed shape: 5.974 eV

atom x y z Fx Fy Fz
C1 1.181 3.712 2.579 1.792 3.922 -0.618
C2 0.699 2.812 1.543 -3.353 -4.117 2.398
C3 -0.207 1.677 2.113 3.236 0.796 -2.502
C4 -0.499 0.631 1.223 -2.933 -0.326 1.973
C5 -0.335 0.823 -0.177 -1.754 -5.207 3.018
C6 -0.847 -0.437 -1.002 -3.559 4.771 -1.049
C7 -0.740 0.022 -2.481 -1.063 -2.662 -1.382
O8 -1.342 0.870 -3.145 2.006 -1.625 1.804
N9 0.013 -1.096 -3.037 -1.438 0.926 5.272
C10 0.337 -2.176 -2.180 1.763 2.628 -0.797
O11 1.121 -3.058 -2.455 -1.119 -0.229 0.102
C12 -0.146 -1.727 -0.837 -2.244 -1.455 -0.480
S13 -1.322 -3.011 -0.192 -1.728 -0.338 -4.755
C14 -0.182 -4.219 0.306 2.554 3.689 -0.009
O15 -2.122 -2.389 0.824 -0.579 0.767 2.677
C16 0.464 1.788 -0.548 1.242 2.059 -5.033
C17 0.969 2.820 0.201 -12.521 -14.381 8.953
H18 2.169 4.209 2.142 -1.685 -0.949 1.461
H19 1.269 3.404 3.632 0.360 -0.635 -0.776
H20 0.489 4.590 2.684 0.396 -0.541 -0.308
H21 -0.196 1.581 3.198 -0.515 -0.010 -0.309
H22 -1.167 -0.299 1.583 1.761 2.075 -0.733
H23 -2.091 -0.488 -0.917 3.247 -0.058 0.315
H24 0.120 -1.150 -3.943 0.921 -0.479 -5.792
H25 0.560 -1.646 -0.112 2.670 0.096 1.833
H26 0.409 -4.362 -0.642 -0.202 -0.149 1.250
H27 0.304 -3.580 1.102 0.517 -1.632 -0.441
H28 -0.699 -5.024 0.666 -1.057 -2.079 0.834
H29 0.650 1.862 -1.638 0.113 0.014 0.549
H30 1.475 3.409 -0.048 13.172 15.125 -7.457